Computed proton affinities (isolated molecules, 298.15 K, ±2 kJ/mol)

CCC(O)C(O)Cc1ccc(OC)cc1

{"ion_formed": "CCC([OH2+])C(O)Cc1ccc(OC)cc1", "atom": "O", "proton_affinity_kj_per_mol": 866.3}
{"ion_formed": "CCC(O)C([OH2+])Cc1ccc(OC)cc1", "atom": "O", "proton_affinity_kj_per_mol": 864.5}
{"ion_formed": "CCC(O)C(O)Cc1ccc([OH+]C)cc1", "atom": "O", "proton_affinity_kj_per_mol": 796.7}

CCC(O)C(O)Cc1ccco1

{"ion_formed": "CCC(O)C([OH2+])Cc1ccco1", "atom": "O", "proton_affinity_kj_per_mol": 864.1}
{"ion_formed": "CCC([OH2+])C(O)Cc1ccco1", "atom": "O", "proton_affinity_kj_per_mol": 853.0}

CCC(O)C(O)P(C)C

{"ion_formed": "CCC(O)C(O)[PH+](C)C", "atom": "P", "proton_affinity_kj_per_mol": 962.7}
{"ion_formed": "CCC([OH2+])C(O)P(C)C", "atom": "O", "proton_affinity_kj_per_mol": 841.5}
{"ion_formed": "CCC(O)C([OH2+])P(C)C", "atom": "O", "proton_affinity_kj_per_mol": 837.1}

CCC(O)C(O)SC

{"ion_formed": "CCC(O)C(O)[SH+]C", "atom": "S", "proton_affinity_kj_per_mol": 853.4}
{"ion_formed": "CCC([OH2+])C(O)SC", "atom": "O", "proton_affinity_kj_per_mol": 826.3}
{"ion_formed": "CCC(O)C([OH2+])SC", "atom": "O", "proton_affinity_kj_per_mol": 818.0}

CCCC(O)CO

{"ion_formed": "CCCC([OH2+])CO", "atom": "O", "proton_affinity_kj_per_mol": 823.6}
{"ion_formed": "CCCC(O)C[OH2+]", "atom": "O", "proton_affinity_kj_per_mol": 820.3}

CN(C)C(O)C(O)CF

{"ion_formed": "C[NH+](C)C(O)C(O)CF", "atom": "N", "proton_affinity_kj_per_mol": 950.6}

CN(C)C(O)C(O)CO

{"ion_formed": "C[NH+](C)C(O)C(O)CO", "atom": "N", "proton_affinity_kj_per_mol": 968.6}

CN(C)CC(O)C(O)P(C)C

{"ion_formed": "C[NH+](C)CC(O)C(O)P(C)C", "atom": "N", "proton_affinity_kj_per_mol": 985.0}
{"ion_formed": "CN(C)CC(O)C(O)[PH+](C)C", "atom": "P", "proton_affinity_kj_per_mol": 981.6}

CN(C)CC(O)CO

{"ion_formed": "C[NH+](C)CC(O)CO", "atom": "N", "proton_affinity_kj_per_mol": 976.7}

COC(=O)C(O)C(O)CC(=O)O

{"ion_formed": "COC(=[OH+])C(O)C(O)CC(=O)O", "atom": "O", "proton_affinity_kj_per_mol": 867.8}
{"ion_formed": "COC(=O)C(O)C(O)CC(O)=[OH+]", "atom": "O", "proton_affinity_kj_per_mol": 864.8}
{"ion_formed": "COC(=O)C(O)C([OH2+])CC(=O)O", "atom": "O", "proton_affinity_kj_per_mol": 864.4}

COC(O)C(C)O

{"ion_formed": "C[OH+]C(O)C(C)O", "atom": "O", "proton_affinity_kj_per_mol": 830.3}
{"ion_formed": "COC(O)C(C)[OH2+]", "atom": "O", "proton_affinity_kj_per_mol": 817.9}
{"ion_formed": "COC([OH2+])C(C)O", "atom": "O", "proton_affinity_kj_per_mol": 814.4}

COC(O)C(O)CO

{"ion_formed": "C[OH+]C(O)C(O)CO", "atom": "O", "proton_affinity_kj_per_mol": 849.4}
{"ion_formed": "COC([OH2+])C(O)CO", "atom": "O", "proton_affinity_kj_per_mol": 845.1}
{"ion_formed": "COC(O)C(O)C[OH2+]", "atom": "O", "proton_affinity_kj_per_mol": 843.8}
{"ion_formed": "COC(O)C([OH2+])CO", "atom": "O", "proton_affinity_kj_per_mol": 824.2}